**Computed reaction thermochemistry (isolated molecules, 298.15 K, ±0.03 eV)**

| reaction | ΔH (eV) | ΔG (eV) |
| --- | --- | --- |
| C=CC(=O)OCC1CC1 + bromine, BrBr ⇌ O=C(OCC1CC1)C(Br)CBr | -1.104 | -0.596 |
| C=CC(=O)OCC1CC1 + hydrogen bromide, Br ⇌ O=C(CCBr)OCC1CC1 | -0.706 | -0.255 |
| C=CC(=O)OCC1CC1 + hydrogen, [H][H] ⇌ C=CC(=O)OCCCC | -1.571 | -1.245 |
| C=CC(=O)OCC1CC1 + hydrogen chloride, Cl ⇌ O=C(CCCl)OCC1CC1 | -0.614 | -0.167 |
| CS(=O)(=O)C1CCSC1 + hydrogen peroxide, OO ⇌ CS(=O)(=O)C1CCS(=O)C1 + water, O | -2.278 | -2.203 |
| CS(=O)(=O)C1CCSC1 + chlorine, ClCl ⇌ O=S(=O)(CCl)C1CCSC1 + hydrogen chloride, Cl | -1.002 | -0.972 |
| CS(=O)(=O)C1CCSC1 + chlorine, ClCl ⇌ CS(=O)(=O)C1CSCC1Cl + hydrogen chloride, Cl | -1.234 | -1.201 |
| NCC[N+](=O)[O-] + methane, C ⇌ CC[N+](=O)[O-] + methylamine, CN | 0.209 | 0.117 |
| NCC[N+](=O)[O-] + chlorine, ClCl ⇌ NC(Cl)C[N+](=O)[O-] + hydrogen chloride, Cl | -1.416 | -1.370 |
| NCC[N+](=O)[O-] + methane, C ⇌ ethylamine, CCN + nitromethane, C[N+](=O)[O-] | 0.218 | 0.108 |
| NCC[N+](=O)[O-] + 3 hydrogen, [H][H] ⇌ NCCN + 2 water, O | -4.464 | -4.305 |
| COC(C)=NCCO ⇌ C=CN=C(C)OC + water, O | 0.295 | -0.200 |
| COC(C)=NCCO ⇌ COC(C)=NCC=O + hydrogen, [H][H] | 0.859 | 0.490 |
| COC(C)=NCCO + chlorine, ClCl ⇌ COC(C)=NC(Cl)CO + hydrogen chloride, Cl | -1.399 | -1.368 |
| COC(C)=NCCO + hydrogen, [H][H] ⇌ COC(C)NCCO | -0.504 | -0.108 |
| CC(C)COB(O)O + methane, C ⇌ propane, CCC + CCOB(O)O | 0.190 | 0.113 |
| CC(C)COB(O)O + chlorine, ClCl ⇌ CC(C)C(Cl)OB(O)O + hydrogen chloride, Cl | -1.419 | -1.383 |
| CC(C)COB(O)O + chlorine, ClCl ⇌ CC(CCl)COB(O)O + hydrogen chloride, Cl | -1.250 | -1.211 |
| C#Cc1coc(N)n1 + hydrogen, [H][H] ⇌ C=Cc1coc(N)n1 | -1.920 | -1.530 |
| C#Cc1coc(N)n1 + methane, C ⇌ acetylene, C#C + Cc1coc(N)n1 | 0.214 | 0.207 |
| C#Cc1coc(N)n1 + chlorine, ClCl ⇌ C#Cc1nc(N)oc1Cl + hydrogen chloride, Cl | -1.091 | -1.076 |
| C#Cc1coc(N)n1 + nitric acid, O[N+](=O)[O-] ⇌ C#Cc1nc(N)oc1[N+](=O)[O-] + water, O | -0.987 | -0.936 |